Bond lengths and angles, computed (isolated molecules, atoms numbered as in the SMILES, hydrogens last)

C#C[C@@H](O)/C=C/C(=O)c1ccco1

bond: length (Å)
C1#C2: 1.205
C2-C3: 1.470
C3-O4: 1.415
C3-C5: 1.498
C5=C6: 1.333
C6-C7: 1.484
C7=O8: 1.220
C7-C9: 1.466
C9:C10: 1.363
C10:C11: 1.423
C11:C12: 1.360
C12:O13: 1.352
O13:C9: 1.367

angle: value (degrees)
C1-C2-C3: 179.0
C2-C3-O4: 111.9
C2-C3-C5: 110.3
O4-C3-C5: 109.4
C3-C5-C6: 124.0
C5-C6-C7: 119.4
C6-C7-O8: 123.1
C6-C7-C9: 117.3
O8-C7-C9: 119.6
C7-C9-C10: 131.0
C7-C9-O13: 118.9
C10-C9-O13: 110.1
C9-C10-C11: 106.3
C10-C11-C12: 106.0

C#C[C@@H](O)/C=C\C(=O)c1ccco1

bond: length (Å)
C1#C2: 1.204
C2-C3: 1.464
C3-O4: 1.416
C3-C5: 1.516
C5=C6: 1.341
C6-C7: 1.476
C7=O8: 1.227
C7-C9: 1.462
C9:C10: 1.364
C10:C11: 1.422
C11:C12: 1.360
C12:O13: 1.351
O13:C9: 1.366

angle: value (degrees)
C1-C2-C3: 177.7
C2-C3-O4: 108.8
C2-C3-C5: 110.2
O4-C3-C5: 111.4
C3-C5-C6: 125.0
C5-C6-C7: 123.5
C6-C7-O8: 123.3
C6-C7-C9: 117.6
O8-C7-C9: 119.1
C7-C9-C10: 131.0
C7-C9-O13: 118.8
C10-C9-O13: 110.2
C9-C10-C11: 106.2
C10-C11-C12: 106.0

CO/C(Cc1ccc(Cl)cc1)=N/CBr

bond: length (Å)
C1-O2: 1.431
O2-C3: 1.340
C3-C4: 1.506
C4-C5: 1.511
C5:C6: 1.395
C6:C7: 1.388
C7:C8: 1.389
C8-Cl9: 1.731
C8:C10: 1.387
C10:C11: 1.391
C3=N12: 1.274
N12-C13: 1.425
C13-Br14: 1.976
C11:C5: 1.392

angle: value (degrees)
C1-O2-C3: 115.8
O2-C3-C4: 111.2
O2-C3-N12: 120.2
C4-C3-N12: 128.6
C3-C4-C5: 111.9
C4-C5-C6: 120.7
C4-C5-C11: 120.6
C6-C5-C11: 118.8
C5-C6-C7: 120.9
C6-C7-C8: 119.2
C7-C8-Cl9: 119.4
C7-C8-C10: 121.0
Cl9-C8-C10: 119.5
C8-C10-C11: 119.1

CO/C(Cc1ccc(Cl)cc1)=N\CBr

bond: length (Å)
C1-O2: 1.426
O2-C3: 1.347
C3-C4: 1.500
C4-C5: 1.514
C5:C6: 1.394
C6:C7: 1.390
C7:C8: 1.388
C8-Cl9: 1.731
C8:C10: 1.388
C10:C11: 1.390
C3=N12: 1.275
N12-C13: 1.429
C13-Br14: 1.970
C11:C5: 1.394

angle: value (degrees)
C1-O2-C3: 119.7
O2-C3-C4: 119.9
O2-C3-N12: 120.7
C4-C3-N12: 119.2
C3-C4-C5: 112.3
C4-C5-C6: 120.8
C4-C5-C11: 120.3
C6-C5-C11: 118.9
C5-C6-C7: 120.7
C6-C7-C8: 119.3
C7-C8-Cl9: 119.6
C7-C8-C10: 121.0
Cl9-C8-C10: 119.4
C8-C10-C11: 119.0

C[Si](C)(C)[C@@](N)(C#N)CN

bond: length (Å)
C1-Si2: 1.863
Si2-C3: 1.864
Si2-C4: 1.862
Si2-C5: 1.919
C5-N6: 1.466
C5-C7: 1.474
C7#N8: 1.159
C5-C9: 1.533
C9-N10: 1.461

angle: value (degrees)
C1-Si2-C3: 110.6
C1-Si2-C4: 111.3
C1-Si2-C5: 106.7
C3-Si2-C4: 111.5
C3-Si2-C5: 108.9
C4-Si2-C5: 107.6
Si2-C5-N6: 108.1
Si2-C5-C7: 108.4
Si2-C5-C9: 111.6
N6-C5-C7: 112.7
N6-C5-C9: 107.9
C7-C5-C9: 108.1
C5-C7-N8: 178.1
C5-C9-N10: 109.7

CC(=O)CC[C@@H](CO)c1ccc(F)cc1

bond: length (Å)
C1-C2: 1.505
C2=O3: 1.215
C2-C4: 1.512
C4-C5: 1.524
C5-C6: 1.534
C6-C7: 1.533
C7-O8: 1.410
C6-C9: 1.510
C9:C10: 1.398
C10:C11: 1.389
C11:C12: 1.383
C12-F13: 1.345
C12:C14: 1.381
C14:C15: 1.392
C15:C9: 1.394

angle: value (degrees)
C1-C2-O3: 121.1
C1-C2-C4: 116.2
O3-C2-C4: 122.7
C2-C4-C5: 116.3
C4-C5-C6: 114.3
C5-C6-C7: 113.0
C5-C6-C9: 111.0
C7-C6-C9: 111.9
C6-C7-O8: 113.7
C6-C9-C10: 121.6
C6-C9-C15: 120.1
C10-C9-C15: 118.3
C9-C10-C11: 121.0
C10-C11-C12: 118.8